Distorted molecules: calculated positions (Å) and forces (kJ/mol/Å, ±0.9); atoms in the order of the SMILES, hydrogens last

# C=C[C@@H](O/C=C/c1ccc(OC)cc1)[C@@H]1CO1

Energy above the relaxed shape: 924.6 kJ/mol

atom x y z Fx Fy Fz
C1 -4.701 0.454 2.682 781.1 -21.9 -385.3
C2 -3.987 1.555 2.001 -1056.5 -320.6 760.0
C3 -2.843 1.448 1.342 537.4 395.4 -409.6
O4 -2.333 0.242 1.156 84.8 -448.2 39.0
C5 -1.012 0.089 0.915 -33.7 868.9 356.7
C6 -0.443 -0.820 0.288 -688.0 -658.8 -322.2
C7 0.753 -1.089 -0.067 1524.6 -127.3 -403.6
C8 2.022 -0.413 0.421 -861.2 320.8 522.4
C9 3.258 -0.494 0.070 528.1 -207.7 -1.2
C10 3.608 -1.544 -0.926 -154.4 569.3 308.9
O11 4.900 -1.485 -1.066 236.8 -235.8 -340.1
C12 5.297 -2.332 -2.230 37.2 54.9 69.8
C13 2.542 -1.979 -1.664 667.8 -342.0 -227.6
C14 1.369 -1.929 -1.162 -1250.8 96.8 269.6
C15 -3.075 2.024 -0.046 178.3 441.2 -41.3
C16 -2.143 2.932 -0.841 21.4 -4.6 1807.4
O17 -3.351 3.493 -0.050 181.9 -150.1 -148.0
H18 -4.139 -0.622 2.748 -159.5 265.4 -34.0
H19 -5.593 0.541 3.112 -322.3 67.8 164.9
H20 -4.612 2.470 2.256 161.3 -62.8 -125.5
H21 -2.105 2.150 1.785 11.0 -17.2 -0.8
H22 -0.322 1.084 1.161 -189.8 -235.7 -10.8
H23 -1.154 -1.634 -0.221 82.2 150.5 123.3
H24 1.578 0.374 1.392 209.8 -191.7 -253.1
H25 4.177 -0.078 0.709 -224.9 -58.9 -161.1
H26 5.003 -3.331 -1.977 -14.7 -60.1 -5.8
H27 4.840 -2.044 -3.193 -1.3 28.1 66.3
H28 6.377 -2.311 -2.328 -1.6 27.2 20.3
H29 2.844 -2.801 -2.341 -87.8 69.9 -26.3
H30 0.418 -2.389 -1.668 210.1 9.5 20.5
H31 -3.815 1.658 -0.639 -181.2 -194.8 -121.9
H32 -1.133 3.303 -0.202 -261.7 -120.2 -192.4
H33 -2.067 2.988 -1.710 35.4 93.0 -1318.5

# NCC1=C[C@@H]1O

Energy above the relaxed shape: 44.1 kJ/mol

atom x y z Fx Fy Fz
N1 1.018 -2.022 -0.377 -428.5 -95.1 182.1
C2 -0.019 -1.044 -0.763 -152.6 -218.7 122.5
C3 0.001 0.246 -0.069 23.8 -38.0 -32.6
C4 0.633 1.041 0.749 -49.3 -5.8 5.1
C5 -0.583 1.572 0.085 2.2 217.8 -77.5
O6 -1.805 1.824 0.795 74.2 -137.6 63.1
H7 0.877 -2.199 0.646 77.0 19.8 -138.2
H8 1.874 -1.678 -0.580 323.2 121.0 -31.3
H9 -1.039 -1.565 -0.621 134.2 83.0 14.3
H10 -0.016 -0.948 -1.806 31.0 55.4 -152.6
H11 1.430 1.184 1.436 35.9 13.1 27.9
H12 -0.440 2.388 -0.711 -58.2 -124.2 117.2
H13 -1.820 1.130 1.508 -12.9 109.2 -99.8

# CC(=O)C[C@@H]1N[C@@H]1CC#N

Energy above the relaxed shape: 28.5 kJ/mol

atom x y z Fx Fy Fz
C1 0.327 2.273 1.724 -53.9 -214.5 -38.4
C2 -0.088 1.440 0.488 94.8 185.4 154.5
O3 0.220 1.812 -0.610 8.5 9.0 -116.9
C4 -0.779 0.187 0.770 -119.6 -181.4 -32.3
C5 -1.319 -0.500 -0.490 88.4 -109.5 14.9
N6 -1.220 -2.015 -0.651 -0.7 159.7 -87.1
C7 -0.427 -1.087 -1.544 -243.5 -38.5 42.3
C8 1.040 -1.037 -1.585 155.2 -10.2 84.8
C9 1.673 -1.349 -0.271 -119.4 94.5 -292.8
N10 2.162 -1.549 0.734 104.6 -55.2 227.9
H11 -0.562 2.522 2.272 -36.3 21.9 39.4
H12 0.938 1.604 2.347 -7.4 35.1 -0.5
H13 0.857 3.129 1.430 64.8 98.7 -35.0
H14 -1.623 0.321 1.456 15.3 26.7 -2.5
H15 -0.090 -0.456 1.328 0.6 3.7 -16.0
H16 -2.291 -0.148 -0.803 8.8 13.3 -15.1
H17 -0.612 -2.349 0.067 53.8 -27.9 60.5
H18 -0.862 -1.078 -2.537 9.1 4.4 2.2
H19 1.366 -0.047 -1.916 0.0 -7.7 18.9
H20 1.464 -1.759 -2.283 -23.3 -7.7 -8.8

# C#C/C=C\[C@@H](C=O)CC=C

Energy above the relaxed shape: 181.1 kJ/mol

atom x y z Fx Fy Fz
C1 1.242 1.580 3.138 -280.5 50.5 -399.1
C2 0.551 1.744 2.086 244.4 -101.7 386.6
C3 -0.173 1.986 0.876 113.1 -189.5 107.8
C4 -0.568 1.086 -0.007 162.4 -430.9 426.7
C5 -0.494 -0.486 0.321 341.3 284.1 170.5
C6 -1.659 -0.893 1.111 261.4 477.4 377.8
O7 -2.324 -1.760 0.790 -419.3 -486.7 -155.5
C8 -0.282 -1.306 -0.875 167.6 -57.6 -332.7
C9 1.127 -0.925 -1.637 -558.5 -43.1 71.6
C10 1.030 -0.500 -2.875 167.8 54.9 -96.0
H11 1.705 1.336 4.063 9.5 10.0 -0.5
H12 -0.222 2.962 0.653 -51.4 335.7 -85.7
H13 -1.060 1.269 -0.830 -223.5 143.2 -411.4
H14 0.462 -0.524 1.032 -186.6 -17.0 -108.2
H15 -1.840 -0.317 2.137 33.1 -62.2 -156.8
H16 -1.139 -1.099 -1.579 89.3 -37.9 40.4
H17 -0.195 -2.421 -0.785 -49.1 100.8 62.9
H18 1.929 -1.102 -1.028 223.8 -14.7 86.4
H19 0.124 -0.352 -3.434 -36.1 -10.9 22.9
H20 1.939 -0.243 -3.412 -8.8 -4.5 -7.9